Bond strengths (calculated, isolated molecules, 298.15 K, some bonds left out, machine-learned potential, ±0.02 eV)

OCc1cc(F)n[nH]1:

bond	radicals formed	bond dissociation enthalpy (eV)
C-O	[OH] + [CH2]c1cc(F)n[nH]1	3.532
C-H	O[CH]c1cc(F)n[nH]1 + [H]	3.659
N-H	OCC1=CC(F)=N[N]1 + [H]	4.508
O-H	[O]Cc1cc(F)n[nH]1 + [H]	4.576
C-C	[CH2]O + Fc1c[c][nH]n1	4.645
C-H	OCc1[c]c(F)n[nH]1 + [H]	5.297
C-F	OCc1c[c]n[nH]1 + [F]	5.614

CSCC(C)(C)C(C)C:

bond	radicals formed	bond dissociation enthalpy (eV)
C-S	[CH3] + CC(C)C(C)(C)C[S]	3.145
C-S	C[S] + [CH2]C(C)(C)C(C)C	3.155
C-C	[CH2]SC + C[C](C)C(C)C	3.367
C-C	CSC[C](C)C + C[CH]C	3.503
C-C	CSC[C](C)C(C)C + [CH3]	3.651
C-H	CS[CH]C(C)(C)C(C)C + [H]	4.010
C-H	[CH2]SCC(C)(C)C(C)C + [H]	4.054
C-H	CSCC(C)(C)[C](C)C + [H]	4.177
C-H	[CH2]C(C)C(C)(C)CSC + [H]	4.376
C-H	[CH2]C(C)(CSC)C(C)C + [H]	4.416

C=C(C)P(C)C:

bond	radicals formed	bond dissociation enthalpy (eV)
C-P	C=C(C)[P]C + [CH3]	3.041
C-P	C=[C]C + C[P]C	3.481
C-H	[CH2]C(=C)P(C)C + [H]	3.849
C-C	C=[C]P(C)C + [CH3]	3.983
C-H	[CH2]P(C)C(=C)C + [H]	4.209
C-H	[CH]=C(C)P(C)C + [H]	4.707

CSCCCCC=[N+]=[N-]:

bond	radicals formed	bond dissociation enthalpy (eV)
C-C	[CH2]CCSC + [CH2]C=[N+]=[N-]	3.092
C-S	C[S] + [CH2]CCCC=[N+]=[N-]	3.155
C-S	[CH3] + [N-]=[N+]=CCCCC[S]	3.180
C-H	CSCCC[CH]C=[N+]=[N-] + [H]	3.227
C-C	[CH2]SC + [CH2]CCC=[N+]=[N-]	3.543
C-C	[CH2]CCCSC + [CH]=[N+]=[N-]	3.742
C-C	[CH2]CSC + [CH2]CC=[N+]=[N-]	3.855
C-H	CS[CH]CCCC=[N+]=[N-] + [H]	4.003
C-H	[CH2]SCCCCC=[N+]=[N-] + [H]	4.065
C-H	CSCCCC[C]=[N+]=[N-] + [H]	4.129
C-H	CSC[CH]CCC=[N+]=[N-] + [H]	4.236
C-H	CSCC[CH]CC=[N+]=[N-] + [H]	4.293